# Geometry (calculated, isolated molecules, Å, at the energy minimum)

26
C13H11FO
O 0.48 1.50 -3.22
H 0.54 4.70 -3.93
C 0.11 1.19 -0.86
H 0.33 -0.61 -1.90
C 0.16 -0.16 -0.93
H -0.06 1.69 0.08
C 0.48 3.72 -3.47
C -0.39 -1.57 2.53
H 0.34 -2.79 -1.05
C -0.26 -0.66 1.50
C -0.70 -1.13 3.93
H 0.10 -4.43 0.78
C 0.61 2.53 -4.10
C 0.26 3.42 -2.10
C 0.00 -3.37 0.99
C 0.27 2.06 -1.99
H -0.37 0.40 1.73
F -0.66 0.25 4.05
H 0.78 2.25 -5.13
C 0.13 -2.45 -0.05
H -0.36 -3.65 3.08
C 0.01 -1.08 0.19
C -0.26 -2.94 2.28
H 0.03 -1.53 4.64
H 0.12 4.11 -1.28
H -1.70 -1.45 4.23
SMILES: FCc1cccc(/C=C/c2ccco2)c1

26
C13H11FO
H 0.98 -1.24 0.52
H 2.76 2.16 -0.75
C -0.98 0.33 -0.33
C 0.82 2.05 -0.01
C -2.17 -0.26 0.06
H -2.40 -1.40 -1.75
H 4.58 -1.79 -1.79
H -3.79 -1.49 -0.64
C 1.86 -1.09 -0.09
C -0.43 1.39 0.39
H -3.78 -0.24 1.48
F -2.20 -2.62 -0.16
C 2.32 0.09 -0.58
H -2.85 1.67 2.76
H 2.71 -3.16 -0.34
C -2.33 1.29 1.89
O 3.47 -0.13 -1.29
C 1.96 1.49 -0.46
C -2.70 -1.43 -0.70
H -0.73 2.72 2.05
C 3.71 -1.46 -1.26
H -0.46 -0.03 -1.21
C 2.77 -2.10 -0.53
C -1.13 1.88 1.50
H 0.83 3.13 0.08
C -2.85 0.22 1.18
SMILES: FCc1cccc(/C=C\c2ccco2)c1

23
C7H11NO3S
H -2.01 3.63 -4.12
C -0.88 -1.47 1.12
C 1.86 -1.98 3.59
H -1.64 -2.08 1.60
C -1.12 -0.81 -0.03
N 0.31 -1.45 1.79
H 2.17 -2.91 4.05
C 0.51 -2.15 2.97
H 1.28 0.77 -2.77
H 1.79 -1.22 4.37
C -1.50 3.15 -3.29
H -2.22 2.61 -2.68
H 1.05 -0.89 1.38
O -0.55 0.56 -1.81
O -0.36 -2.84 3.46
C -0.10 -0.00 -0.68
O 1.04 0.17 -0.27
S -0.30 2.00 -4.00
C 0.41 1.37 -2.50
H -0.99 3.90 -2.69
H 2.61 -1.65 2.87
H -2.09 -0.89 -0.50
H 0.73 2.18 -1.85
SMILES: CSCOC(=O)/C=C\NC(C)=O